## Calculated tautomeric equilibria (isolated molecules, 298.15 K, ±0.02 eV)

tautomer A: tautomer B, ΔH (A to B) (eV), ΔG (A to B) (eV), B at equilibrium (%)
CC(=O)OC(C)C[SiH3]: C=C(O)OC(C)C[SiH3], 1.142, 1.174, <1
CC(=O)OC(C)Cc1ccco1: C=C(O)OC(C)Cc1ccco1, 1.146, 1.176, <1